**Tautomers, computed (gas phase, 298.15 K, ±2 kJ/mol)**

tautomer A: tautomer B; ΔH (A to B) (kJ/mol); ΔG (A to B) (kJ/mol)
OC(=Cc1cccnc1)N1CCc2nncnc2C1: O=C(Cc1cccnc1)N1CCc2nncnc2C1; -90.4; -88.1
OC(=CCc1ccccc1)CBr: O=C(CBr)CCc1ccccc1; -36.5; -36.8
OC(=CBr)CCc1ccccc1: O=C(CBr)CCc1ccccc1; -29.1; -31.0